## Proton affinities, calculated (gas phase, 298.15 K, from a machine-learned potential, ±0.019 eV)

### O=C(CO)CO

ion formed: atom; proton affinity (eV)
- OCC(=[OH+])CO: O; 8.443
- O=C(CO)C[OH2+]: O; 8.182

### O=C(CO)C[SiH3]

- OCC(=[OH+])C[SiH3]: O; 8.792

### O=C(C[SiH3])CCl

- [OH+]=C(C[SiH3])CCl: O; 8.635

### O=C(C[SiH3])[N+](=O)[O-]

- O=[N+]([O-])C(=[OH+])C[SiH3]: O; 7.700

### O=C(Cl)CC1CC1

- [OH+]=C(Cl)CC1CC1: O; 8.022

### O=C(Cl)CC1CCC1

- [OH+]=C(Cl)CC1CCC1: O; 7.932

### O=C(Cl)CCCO

- O=C(Cl)CCC[OH2+]: O; 8.668